**Computed conformers (isolated molecules, atoms numbered as in the SMILES, hydrogens last, ±0.4 kJ/mol)**

CS(=O)(=O)[C@@H](C[C@@H]1CO1)C(=O)O

conformer: shape | ΔE (kJ/mol)
1: C1-S2-C5-C6 158°; S2-C5-C6-C7 -170°; C5-C6-C7-C8 132°; S2-C5-C10-O11 -111°; C5-C10-O12-H22 -178° | 0.0
2: C1-S2-C5-C6 165°; S2-C5-C6-C7 -172°; C5-C6-C7-C8 134°; S2-C5-C10-O11 74°; C5-C10-O12-H22 177° | 0.1
3: C1-S2-C5-C6 -57°; S2-C5-C6-C7 -171°; C5-C6-C7-C8 136°; S2-C5-C10-O11 -78°; C5-C10-O12-H22 -178° | 0.4
4: C1-S2-C5-C6 163°; S2-C5-C6-C7 50°; C5-C6-C7-C8 138°; S2-C5-C10-O11 78°; C5-C10-O12-H22 9°; hydrogen bond O12-H···O9 1.70 Å | 1.0
5: C1-S2-C5-C6 71°; S2-C5-C6-C7 -153°; C5-C6-C7-C8 138°; S2-C5-C10-O11 -140°; C5-C10-O12-H22 -13°; hydrogen bond O12-H···O3 1.78 Å | 4.0

CS(=O)(=O)[C@@H](C[C@H]1CO1)C(=O)O

1: C1-S2-C5-C6 -74°; S2-C5-C6-C7 75°; C5-C6-C7-C8 -155°; S2-C5-C10-O11 -142°; C5-C10-O12-H22 -6°; hydrogen bond O12-H···O4 1.80 Å | 0.0
2: C1-S2-C5-C6 -57°; S2-C5-C6-C7 -162°; C5-C6-C7-C8 -136°; S2-C5-C10-O11 -69°; C5-C10-O12-H22 180° | 0.3
3: C1-S2-C5-C6 163°; S2-C5-C6-C7 -84°; C5-C6-C7-C8 -134°; S2-C5-C10-O11 75°; C5-C10-O12-H22 177° | 2.5
4: C1-S2-C5-C6 -68°; S2-C5-C6-C7 -158°; C5-C6-C7-C8 89°; S2-C5-C10-O11 -133°; C5-C10-O12-H22 -11°; hydrogen bond O12-H···O3 1.83 Å | 4.3

OCC[C@@]12CCC[C@@H]1CNCC2

1: H13-O1-C2-C3 -179°; O1-C2-C3-C4 -177°; C2-C3-C4-C5 60°; C3 on C4 axial; C5 on C4 equatorial; C7 on C8 axial | 0.0
2: H13-O1-C2-C3 -177°; O1-C2-C3-C4 -59°; C2-C3-C4-C5 77°; C3 on C4 axial; C5 on C4 equatorial; C7 on C8 axial | 1.4
3: H13-O1-C2-C3 -71°; O1-C2-C3-C4 62°; C2-C3-C4-C5 175°; hydrogen bond O1-H···N10 1.88 Å | 2.1
4: H13-O1-C2-C3 -58°; O1-C2-C3-C4 175°; C2-C3-C4-C5 -71°; C3 on C4 axial; C5 on C4 equatorial; C7 on C8 axial | 3.3
5: H13-O1-C2-C3 177°; O1-C2-C3-C4 85°; C2-C3-C4-C5 -164°; C3 on C4 equatorial; C5 on C4 axial; C7 on C8 equatorial | 6.2

OCC[C@@]12CCC[C@H]1CNCC2

1: H13-O1-C2-C3 57°; O1-C2-C3-C4 -174°; C2-C3-C4-C5 79°; C3 on C4 axial; C5 on C4 equatorial; C7 on C8 equatorial | 0.0
2: H13-O1-C2-C3 -175°; O1-C2-C3-C4 -168°; C2-C3-C4-C5 79°; C3 on C4 axial; C5 on C4 equatorial; C7 on C8 equatorial | 0.8
3: H13-O1-C2-C3 -64°; O1-C2-C3-C4 -59°; C2-C3-C4-C5 87°; C3 on C4 axial; C5 on C4 equatorial; C7 on C8 equatorial | 4.5
4: H13-O1-C2-C3 74°; O1-C2-C3-C4 -61°; C2-C3-C4-C5 -165°; hydrogen bond O1-H···N10 1.87 Å | 9.0
5: H13-O1-C2-C3 -71°; O1-C2-C3-C4 73°; C2-C3-C4-C5 161°; hydrogen bond O1-H···N10 1.83 Å | 13.5

O=C(C/C=C/c1ccncc1)[C@@H]1CCC[C@@H](CO)CC1

1: O1-C2-C3-C4 92°; C2-C3-C4-C5 111°; C4-C5-C6-C7 11°; O1-C2-C12-C13 96°; C15-C16-C17-O18 -61° | 0.0
2: O1-C2-C3-C4 15°; C2-C3-C4-C5 132°; C4-C5-C6-C7 15°; O1-C2-C12-C13 39°; C15-C16-C17-O18 180° | 1.9
3: O1-C2-C3-C4 -20°; C2-C3-C4-C5 -130°; C4-C5-C6-C7 164°; O1-C2-C12-C13 6°; C15-C16-C17-O18 -170° | 2.2
4: O1-C2-C3-C4 93°; C2-C3-C4-C5 111°; C4-C5-C6-C7 9°; O1-C2-C12-C13 94°; C15-C16-C17-O18 -67° | 2.6
5: O1-C2-C3-C4 -61°; C2-C3-C4-C5 -124°; C4-C5-C6-C7 6°; O1-C2-C12-C13 109°; C15-C16-C17-O18 61° | 3.6

O=C(C/C=C\c1ccncc1)[C@@H]1CCC[C@@H](CO)CC1

1: O1-C2-C3-C4 96°; C2-C3-C4-C5 97°; C4-C5-C6-C7 51°; O1-C2-C12-C13 103°; C15-C16-C17-O18 -177° | 0.0
2: O1-C2-C3-C4 95°; C2-C3-C4-C5 96°; C4-C5-C6-C7 53°; O1-C2-C12-C13 98°; C15-C16-C17-O18 -65° | 1.8
3: O1-C2-C3-C4 -21°; C2-C3-C4-C5 102°; C4-C5-C6-C7 -46°; O1-C2-C12-C13 6°; C15-C16-C17-O18 -172° | 1.9
4: O1-C2-C3-C4 102°; C2-C3-C4-C5 -103°; C4-C5-C6-C7 38°; O1-C2-C12-C13 94°; C15-C16-C17-O18 -179° | 3.0
5: O1-C2-C3-C4 -3°; C2-C3-C4-C5 103°; C4-C5-C6-C7 -48°; O1-C2-C12-C13 38°; C15-C16-C17-O18 -176° | 4.6